Conformers of CC(C)[C@]1(Cl)CNC[C@@]1(F)C(C)(C)C (calculated, isolated molecules, atoms numbered as in the SMILES, hydrogens last, ±0.4 kJ/mol):

conformer	shape	ΔE (kJ/mol)
1	C1-C2-C4-Cl5 88°; C8-C9-C11-C12 -160°	0.0
2	C1-C2-C4-Cl5 -173°; C8-C9-C11-C12 -168°	1.7
3	C1-C2-C4-Cl5 70°; C8-C9-C11-C12 -54°	2.5
4	C1-C2-C4-Cl5 -67°; C8-C9-C11-C12 -178°	5.5
5	C1-C2-C4-Cl5 64°; C8-C9-C11-C12 54°	6.1